**Geometry (computed, gas phase, Å, at the energy minimum)**

22
C7H14O
H -0.7829 1.5052 -2.3642
H -1.1408 -1.4818 -1.7910
H 1.5955 -0.2863 3.1492
C -0.7791 0.4534 -2.6452
H 0.5019 1.7268 -0.4841
H 1.2399 1.8875 1.9312
C -0.2217 -1.4185 0.7049
C -1.0367 -0.4496 -1.4462
H 2.2098 0.7443 1.0046
H -1.9909 -0.1815 -0.9828
C 0.2033 0.9823 0.2541
C 0.0584 -0.3954 -0.3874
H -0.1190 0.0443 2.8411
H 0.1889 0.2312 -3.0957
C 0.8473 -0.1764 2.3670
H 1.0135 -0.6651 -0.8518
C 1.2097 0.9349 1.3993
H -0.7747 1.2893 0.6422
H -1.2007 -1.2030 1.1586
O 0.7725 -1.4289 1.7111
H -0.2517 -2.4269 0.2942
H -1.5424 0.3140 -3.4091

Structure: CC[C@H]1CCCOC1

52
C17H32N2O
H 1.8306 1.1375 0.3606
H 0.4623 -3.4723 0.2748
H 0.1723 4.8581 3.1137
C -0.5994 -1.8121 -1.6173
H -1.1480 -1.5661 -2.5376
H -1.4066 -3.9470 -3.0873
H 0.1839 5.0022 0.7719
H -1.5044 2.7545 -1.7501
H 1.0963 -0.5713 -2.0122
H -0.4700 -5.1835 -2.2746
C -1.9914 -4.2450 -1.0470
C 1.2231 2.4559 3.3750
C 1.0391 -3.5007 -0.6512
C -0.4089 4.0796 2.6156
H 1.2803 1.3681 3.3341
H 2.2625 -4.9164 -1.7457
H 0.7643 -3.0209 -2.7188
C 0.2876 -0.6360 -1.2784
C 0.2554 1.7960 -0.9852
H 1.8040 -2.7281 -0.5561
H 1.8782 3.6149 0.1778
N -0.4909 0.5905 -1.3401
H -1.6425 2.5847 0.8026
H 2.4565 -4.9982 0.0033
C 0.9185 1.7372 0.4022
H -1.4581 4.3658 2.7095
C 1.7306 -4.8504 -0.7952
C -1.1834 3.4390 0.2921
C -0.6834 3.0106 -1.0808
O -1.5429 -1.9137 -0.5521
H 2.3437 4.0878 2.5103
C 0.1330 -3.1394 -1.8311
N -0.1953 2.8389 3.3495
C 1.2528 3.1306 0.9335
H -0.7373 2.1036 2.9172
H 1.6555 2.7574 4.3318
C 2.0447 3.0736 2.2361
H 1.0242 -5.6782 -0.7520
H -0.1546 3.8534 -1.5323
C -0.0280 3.9898 1.1306
C -0.9267 -4.2038 -2.1383
H -2.7944 -4.9329 -1.3172
H 0.2420 1.2197 1.0896
H -1.5620 -4.5969 -0.1070
H -3.1028 -2.5358 -1.7434
H -3.2532 -2.8224 0.0004
H 0.7418 -0.8127 -0.2965
C -2.5639 -2.8541 -0.8411
H 1.0436 1.9011 -1.7369
H 2.9664 2.5040 2.1002
H -1.9642 4.1961 0.2041
H -1.2809 0.4873 -0.7110

Structure: CC[C@H]1CCCO[C@H]1CN[C@H]1CC[C@H]2CNCC[C@H]2C1